Effects of one substituent (calculated, isolated molecules, 298.15 K, ±0.5 kcal/mol)

Bond dissociation enthalpy

| substituent | molecule | product | bond dissociation enthalpy (kcal/mol) |
| --- | --- | --- | --- |
| isopropyl | CC(C)CCCOO | CC(C)[CH]CCOO + [H] | 98.8 |
| phenyl | OOCCCc1ccccc1 | OOCC[CH]c1ccccc1 + [H] | 88.5 |
| dimethylamino | CN(C)CCCOO | CN(C)[CH]CCOO + [H] | 93.6 |
| aminomethyl | NCCCCOO | NC[CH]CCOO + [H] | 98.9 |
| H | CCCOO | [CH2]CCOO + [H] | 101.4 |
| vinyl | C=CCCCOO | C=C[CH]CCOO + [H] | 85.2 |
| amino | NCCCOO | N[CH]CCOO + [H] | 93.1 |
| methoxy | COCCCOO | CO[CH]CCOO + [H] | 96.1 |

Deprotonation enthalpy

| substituent | molecule | product | deprotonation enthalpy (kcal/mol) |
| --- | --- | --- | --- |
| methoxycarbonyl | COC(=O)CC(=N)O | COC(=O)[CH-]C(=N)O | 341.9 |
| methylsulfonyl | CS(=O)(=O)CC(=N)O | CS(=O)(=O)[CH-]C(=N)O | 342.7 |
| nitro | N=C(O)C[N+](=O)[O-] | N=C(O)[CH-][N+](=O)[O-] | 325.8 |
| carboxy | N=C(O)CC(=O)O | N=C(O)[CH-]C(=O)O | 338.8 |
| formyl | N=C(O)CC=O | N=C(O)[CH-]C=O | 334.3 |
| methylsulfinyl | CS(=O)CC(=N)O | CS(=O)[CH-]C(=N)O | 353.2 |
| cyano | N#CCC(=N)O | N#C[CH-]C(=N)O | 343.9 |
| carbamoyl | N=C(O)CC(N)=O | N=C(O)[CH-]C(N)=O | 343.6 |

Proton affinity

| substituent | molecule | product | proton affinity (kcal/mol) |
| --- | --- | --- | --- |
| formyl | CC(=O)CC(O)CC=O | CC(=O)CC([OH2+])CC=O | 209.9 |
| methoxycarbonyl | COC(=O)CC(O)CC(C)=O | COC(=O)CC([OH2+])CC(C)=O | 214.8 |
| carboxy | CC(=O)CC(O)CC(=O)O | CC(=O)CC([OH2+])CC(=O)O | 211.4 |
| acetyl | CC(=O)CC(O)CC(C)=O | CC(=O)CC([OH2+])CC(C)=O | 214.3 |
| acetoxy | CC(=O)CC(O)COC(C)=O | CC(=O)CC([OH2+])COC(C)=O | 213.9 |
| methylsulfonyl | CC(=O)CC(O)CS(C)(=O)=O | CC(=O)CC([OH2+])CS(C)(=O)=O | 208.3 |
| hydroxymethyl | CC(=O)CC(O)CCO | CC(=O)CC([OH2+])CCO | 215.6 |
| methylsulfonyloxy | CC(=O)CC(O)COS(C)(=O)=O | CC(=O)CC([OH2+])COS(C)(=O)=O | 212.1 |